**Vibrations of FC(F)(F)Oc1c(S)cccc1C#C[C@@H]1CCNC1, C13H12F3NOS, calculated (gas phase, harmonic)**

Vibrational wavenumbers, cm⁻¹: 4, 17, 28, 36, 56, 76, 85, 124, 164, 179, 190, 227, 271, 279, 303, 320, 365, 404, 422, 466, 494, 507, 530, 552, 574, 578, 583, 621, 627, 669, 686, 756, 768, 798, 831, 856, 886, 898, 913, 934, 944, 952, 991, 998, 1018, 1057, 1092, 1097, 1102, 1139, 1175, 1206, 1211, 1212, 1222, 1251, 1251, 1254, 1282, 1296, 1302, 1306, 1314, 1328, 1361, 1403, 1439, 1476, 1498, 1499, 1515, 1531, 1613, 1634, 2299, 2738, 2974, 2975, 3075, 3083, 3103, 3109, 3137, 3188, 3204, 3218, 3540
Zero-point energy: 143.9 kcal/mol
Entropy at 298.15 K (vibrations below 60 cm^-1 counted as 60): 572.3 J/(mol K)
Rotational constants (GHz): 0.624, 0.211, 0.173